## Enthalpies of homolysis (calculated, gas phase, 298.15 K, some bonds left out, machine-learned potential, ±1.8 kJ/mol)

### NC(=S)CC(=O)O

bond	radicals formed	enthalpy of homolysis (kJ/mol)
C-C	N[C]=S + [CH2]C(=O)O	340.8
C-C	[CH2]C(N)=S + O=[C]O	349.1
C-H	NC(=S)[CH]C(=O)O + [H] (hydrogen atom)	358.0
N-H	[NH]C(=S)CC(=O)O + [H] (hydrogen atom)	407.6
C-N	[NH2] (amino radical) + O=C(O)C[C]=S	427.8
C-O	NC(=S)C[C]=O + [OH] (hydroxyl radical)	461.0
O-H	NC(=S)CC([O])=O + [H] (hydrogen atom)	468.4

### C=CC=NN

bond	radicals formed	enthalpy of homolysis (kJ/mol)
N-N	C=CC=[N] + [NH2] (amino radical)	268.0
N-H	C=CC=N[NH] + [H] (hydrogen atom)	358.8
C-H	C=[C]C=NN + [H] (hydrogen atom)	415.2
C-H	C=C[C]=NN + [H] (hydrogen atom)	427.4
C-C	[CH]=C (vinyl radical) + [CH]=NN	451.7
C-H	[CH]=CC=NN + [H] (hydrogen atom)	467.8

### CCCC(=O)NO

bond	radicals formed	enthalpy of homolysis (kJ/mol)
N-O	CCCC([NH])=O + [OH] (hydroxyl radical)	295.3
O-H	CCCC(=O)N[O] + [H] (hydrogen atom)	326.3
C-N	CCC[C]=O + [NH]O	327.4
N-H	CCCC(=O)[N]O + [H] (hydrogen atom)	355.6
C-C	[CH2]C (ethyl radical) + [CH2]C(=O)NO	357.5
C-C	[CH3] (methyl radical) + [CH2]CC(=O)NO	377.4
C-H	CC[CH]C(=O)NO + [H] (hydrogen atom)	393.4
C-H	C[CH]CC(=O)NO + [H] (hydrogen atom)	416.4
C-H	[CH2]CCC(=O)NO + [H] (hydrogen atom)	425.8